Geometry (calculated, gas phase, Å, at the energy minimum)

14
C4H5F2NO2
F -2.1619 -2.3081 1.0054
H 2.1386 -0.3512 -0.9236
O 1.4949 2.3960 -1.7190
H 0.7439 -0.0979 1.2019
H -1.2978 -0.9080 2.1269
N 1.6529 1.6527 -0.7669
C -0.9189 -0.5992 0.0187
C 1.2144 0.2242 -0.9235
F -2.9207 -0.2706 1.1660
H -1.3641 -0.6724 -0.9658
C -1.7823 -1.0113 1.1575
H 0.7252 0.1574 -1.8882
C 0.3256 -0.1707 0.2061
O 2.1502 1.9591 0.3045

Structure: O=[N+]([O-])C/C=C/C(F)F

18
C6H9NO2
O -1.8456 0.3712 3.1800
N -0.6774 0.5141 2.8591
H 1.5860 -1.3969 -0.5856
C -0.3691 1.4675 1.7382
C 0.1773 -0.1301 -1.7456
H -0.7610 -2.0365 -1.1122
H 0.3187 2.1908 2.1709
H 1.9726 -1.2737 -2.3577
C -0.3561 0.6152 -0.5858
H 1.2105 0.2739 0.7826
C -0.1818 -1.5889 -1.9055
C 0.2449 0.7258 0.5997
H 0.2080 0.4346 -2.6680
H -1.3099 1.9367 1.4737
C 1.2288 -1.1859 -1.5816
H -1.3207 1.0936 -0.7284
O 0.2732 -0.0613 3.3649
H -0.3984 -1.9498 -2.8988

Structure: O=[N+]([O-])C/C=C/C1CC1

21
C7H11NO2
H -2.5609 0.2712 -0.5708
C -1.8861 1.0034 -1.0153
O 2.6789 -2.5408 2.1655
H 1.7662 -3.1028 -0.6729
H 0.2744 1.2887 -1.1021
C -0.8727 1.8951 0.6501
C -0.4606 0.8540 -0.4232
H 0.7589 -2.8718 0.7910
H -0.6840 -1.0088 0.7114
C 1.1210 -1.0774 -0.3385
H 1.8128 -0.5823 -1.0087
H -1.9876 0.9722 -2.0974
C -1.9957 2.3655 -0.2980
C 1.5115 -2.4332 0.1455
H -2.9529 2.6345 0.1405
H -1.2822 1.3942 1.5278
C -0.0167 -0.4868 0.0295
H -0.1205 2.6130 0.9676
N 2.7656 -2.3334 0.9669
O 3.7870 -2.0316 0.3702
H -1.6563 3.1771 -0.9392

Structure: O=[N+]([O-])C/C=C/C1CCC1

21
C7H11NO2
C 1.6400 1.0280 0.5394
H -0.9832 -2.1168 1.6565
H -0.9119 0.1127 0.5345
C -0.2287 -0.6274 0.1205
N 0.3884 2.9665 -0.2719
O 1.1327 3.8756 -0.6003
C 0.7654 2.1719 0.9481
H 1.9199 -0.9242 -0.0987
C -0.5881 -2.0395 0.6461
H -2.5606 -1.8511 -0.2814
C -1.5597 -2.1900 -0.5433
H 0.2648 -2.7116 0.5438
O -0.6190 2.6226 -0.8698
C 1.1842 -0.1803 0.1932
H -0.1711 1.8488 1.3878
H -1.3056 -0.3394 -1.8485
H 2.7018 1.2295 0.5013
H -1.6279 -3.1621 -1.0243
H 0.0396 -1.4994 -1.8682
H 1.2845 2.8663 1.5997
C -0.7655 -1.0801 -1.2644

Structure: O=[N+]([O-])C/C=C\C1CCC1